Geometry and vibrations, calculated (isolated molecules, Å, at the energy minimum):

**CO/C(CCN)=N/COC(F)(F)F, C6H11F3N2O2**

24
CO/C(CCN)=N/COC(F)(F)F
H 2.896 0.329 0.394
H 3.672 -1.280 0.519
C -0.630 -1.571 0.048
H 0.307 0.049 -2.021
F 0.063 2.708 -0.479
F -1.557 3.547 0.645
N -0.498 -0.517 -2.256
H -1.585 -1.114 0.293
F -1.926 2.711 -1.308
N 0.472 0.360 1.229
H -1.313 0.044 -2.047
O 1.671 -1.346 0.356
H -1.482 0.295 2.019
H -0.587 -2.557 0.517
C -0.508 -1.742 -1.476
H -0.641 1.854 2.107
H 2.804 -0.571 1.913
O -1.522 1.347 0.308
C 0.496 -0.752 0.608
C -1.232 2.555 -0.191
H 0.405 -2.293 -1.695
H -1.342 -2.357 -1.813
C -0.798 0.966 1.502
C 2.835 -0.665 0.830

Harmonic vibrations (cm^-1): 20, 41, 52, 65, 97, 153, 159, 188, 209, 228, 262, 299, 322, 375, 424, 442, 480, 538, 602, 621, 655, 678, 710, 777, 853, 866, 880, 925, 1014, 1042, 1051, 1119, 1128, 1139, 1175, 1185, 1201, 1236, 1239, 1252, 1293, 1332, 1346, 1360, 1403, 1406, 1434, 1480, 1484, 1492, 1503, 1508, 1539, 1670, 1713, 3052, 3062, 3064, 3078, 3111, 3133, 3141, 3143, 3175, 3502, 3586
Zero-point energy: 494.7 kJ/mol
Entropy at 298.15 K (vibrations below 60 cm^-1 counted as 60): 492.9 J/(mol K)
Rotational constants (GHz): 1.169, 0.527, 0.446

**C[Si](C)(C)N(C(=O)[C@H]1[C@H]2CCCC[C@@H]2[C@H]1NO)[Si](C)(C)C, C15H32N2O2Si2**

53
C[Si](C)(C)N(C(=O)[C@H]1[C@H]2CCCC[C@@H]2[C@H]1NO)[Si](C)(C)C
H 1.555 -4.415 1.116
Si 0.112 -2.479 1.606
C 1.741 1.840 1.449
C -1.956 0.940 -1.318
H 1.114 -2.687 3.904
H 2.205 2.503 2.184
C -0.653 1.314 3.319
C 1.448 1.332 -2.138
H -0.728 -0.050 -2.739
C 0.056 1.564 -1.601
H -1.388 1.781 2.663
C -1.517 -3.165 1.006
O -0.262 -1.371 -0.832
H -0.791 1.557 0.491
C 1.984 -0.163 3.603
H 2.670 -0.873 3.140
H 1.513 -0.644 4.456
H -0.543 -2.075 3.995
H 1.629 0.259 -2.247
C 0.316 1.618 -4.454
C -0.229 -0.459 -0.009
H 1.592 -3.242 -0.209
H 1.410 3.107 -3.346
Si 0.764 0.549 2.381
C -0.694 0.927 -0.387
H -2.308 -2.418 1.096
H 2.581 0.670 3.980
H 2.415 1.838 -4.014
N -2.897 -0.138 -1.132
H 2.546 1.366 0.884
H -2.409 -1.003 -1.345
H -1.172 0.555 3.907
H -0.287 2.076 4.010
H -1.801 -4.025 1.615
H 1.167 2.457 0.762
H 2.235 1.746 -1.507
H -4.692 0.017 -1.726
H -1.842 1.347 -4.511
H -1.328 2.797 -3.646
C 0.124 -2.752 3.459
C -1.087 1.746 -3.832
O -3.861 -0.024 -2.202
C 1.582 -3.351 0.873
H -0.244 -3.766 3.630
C 1.464 2.027 -3.514
H -1.469 -3.475 -0.035
H 0.459 0.575 -4.749
H 0.382 2.212 -5.367
H 2.514 -2.945 1.271
H -2.483 1.885 -1.178
C -1.006 0.987 -2.532
H -0.111 2.644 -1.518
N 0.181 -0.714 1.285

Harmonic vibrations (cm^-1): 22, 34, 53, 59, 70, 82, 105, 113, 115, 126, 139, 142, 146, 160, 167, 171, 174, 185, 187, 189, 213, 226, 236, 244, 258, 268, 277, 278, 309, 310, 334, 340, 352, 374, 419, 436, 457, 490, 513, 549, 600, 640, 661, 686, 691, 696, 699, 700, 709, 758, 762, 779, 782, 788, 797, 814, 831, 836, 846, 852, 857, 868, 871, 877, 895, 908, 923, 936, 945, 971, 1010, 1038, 1067, 1074, 1077, 1102, 1134, 1147, 1170, 1173, 1215, 1218, 1233, 1255, 1263, 1273, 1285, 1290, 1291, 1294, 1296, 1299, 1304, 1306, 1323, 1339, 1353, 1371, 1377, 1383, 1393, 1426, 1443, 1454, 1456, 1459, 1460, 1461, 1466, 1467, 1469, 1473, 1475, 1482, 1490, 1492, 1494, 1501, 1507, 1508, 1674, 2999, 3017, 3020, 3025, 3026, 3027, 3028, 3029, 3030, 3032, 3034, 3047, 3070, 3073, 3076, 3085, 3088, 3099, 3101, 3102, 3104, 3106, 3107, 3115, 3130, 3134, 3139, 3141, 3144, 3147, 3480, 3838
Zero-point energy: 1201.7 kJ/mol
Entropy at 298.15 K (vibrations below 60 cm^-1 counted as 60): 733.5 J/(mol K)
Rotational constants (GHz): 0.373, 0.184, 0.161

**C[Si](C)(C)N(C(=O)[C@H]1[C@H]2CCCC[C@@H]2[C@@H]1NO)[Si](C)(C)C, C15H32N2O2Si2**

53
C[Si](C)(C)N(C(=O)[C@H]1[C@H]2CCCC[C@@H]2[C@@H]1NO)[Si](C)(C)C
H -0.629 3.889 -1.592
H 1.983 -2.785 -1.863
H 3.199 -1.658 2.800
C -1.486 0.091 0.665
C -1.457 1.385 -1.039
H -1.796 2.270 -3.007
H -0.311 2.920 0.964
H 3.326 -0.854 -1.404
H -3.269 -1.391 -0.711
O 0.256 0.695 2.127
C 3.637 -1.085 -0.384
H -0.369 1.521 -1.078
H -1.516 -2.757 1.538
H 2.067 1.762 -0.487
H 3.615 1.870 0.342
Si 0.567 -2.558 0.169
H 1.365 -3.551 2.286
N 0.866 -0.877 0.610
H 0.651 -3.937 -1.850
H 0.357 -2.259 -2.297
H 4.185 -0.203 2.678
C -2.109 2.379 -1.967
Si 2.523 -0.254 0.869
C -1.704 3.763 -1.426
H 2.540 -0.102 3.324
C 2.574 1.563 0.460
C -1.185 -3.078 0.550
H -2.154 -0.467 1.323
H -3.851 -0.065 -2.801
H -2.988 1.582 0.421
H 4.641 -0.675 -0.249
H -1.635 4.948 0.372
C -1.698 -0.126 -0.867
C -1.401 2.879 0.986
C -0.069 -0.030 1.200
H -3.195 2.264 -1.926
C -1.895 1.575 0.409
H -1.712 3.037 2.019
O -3.205 -0.720 -2.529
H 1.489 -4.691 0.947
H 2.118 2.177 1.232
N -3.086 -0.479 -1.115
H -2.201 4.549 -1.996
H 2.711 -3.442 1.153
H 3.715 -2.167 -0.288
C -2.000 3.964 0.071
H -1.203 -4.170 0.539
H -3.084 3.976 0.213
H -1.013 -0.796 -1.389
H -1.904 -2.739 -0.192
C 3.169 -0.590 2.581
C 0.927 -2.903 -1.627
C 1.646 -3.649 1.236

Harmonic vibrations (cm^-1): 21, 33, 54, 70, 84, 95, 100, 115, 118, 133, 134, 144, 153, 166, 170, 182, 185, 190, 199, 209, 216, 221, 226, 235, 241, 254, 275, 278, 295, 304, 318, 341, 353, 360, 384, 444, 466, 492, 527, 604, 631, 644, 667, 683, 691, 691, 692, 696, 703, 706, 756, 761, 776, 784, 789, 807, 830, 839, 849, 856, 862, 864, 873, 877, 884, 897, 922, 942, 952, 975, 1006, 1012, 1042, 1062, 1073, 1079, 1104, 1140, 1149, 1178, 1195, 1229, 1235, 1248, 1261, 1268, 1285, 1286, 1288, 1290, 1292, 1297, 1304, 1305, 1316, 1336, 1351, 1358, 1370, 1376, 1394, 1407, 1429, 1451, 1455, 1458, 1461, 1462, 1466, 1466, 1469, 1471, 1476, 1481, 1484, 1490, 1491, 1493, 1499, 1507, 1688, 3001, 3016, 3020, 3024, 3026, 3028, 3030, 3031, 3031, 3035, 3042, 3050, 3067, 3072, 3073, 3074, 3080, 3098, 3100, 3102, 3103, 3108, 3109, 3110, 3127, 3133, 3136, 3139, 3143, 3146, 3486, 3829
Zero-point energy: 1199.8 kJ/mol
Entropy at 298.15 K (vibrations below 60 cm^-1 counted as 60): 728.2 J/(mol K)
Rotational constants (GHz): 0.364, 0.211, 0.164

**C[Si](C)(C)N(C(=O)[C@H]1[C@@H]2CCCC[C@H]2[C@H]1NO)[Si](C)(C)C, C15H32N2O2Si2**

53
C[Si](C)(C)N(C(=O)[C@H]1[C@@H]2CCCC[C@H]2[C@H]1NO)[Si](C)(C)C
H 2.464 0.277 -2.351
C 2.153 1.216 -1.878
C -0.070 0.869 -3.011
C -0.436 -3.071 2.892
H -1.371 -3.616 2.793
Si -2.397 -0.284 1.830
C -0.194 0.462 0.628
H 0.342 -3.795 3.144
H -3.032 1.723 0.500
H -3.096 -2.399 2.991
H 2.362 -2.731 2.040
H 0.024 -2.855 -1.080
C 2.260 0.991 -0.349
H 2.106 2.993 -4.761
C -0.275 -3.313 -0.136
H -1.158 0.863 -2.915
H -1.747 -0.015 4.200
H 3.121 2.703 0.249
C 1.925 -1.904 1.477
H -4.419 0.671 0.826
C 0.846 0.316 -0.457
C 1.895 2.156 -4.093
H -3.304 0.743 3.873
O 2.126 1.999 1.754
H -1.340 -3.538 -0.199
Si 0.086 -2.206 1.322
C -2.301 0.582 3.473
H 3.058 0.343 0.020
C 0.638 1.186 -1.719
H 1.204 2.224 1.924
H 2.438 -1.858 0.518
H 2.320 1.265 -4.566
N 2.213 2.261 0.344
O -0.589 1.578 0.950
H -1.809 1.548 3.373
H -0.525 -2.382 3.733
H -3.259 0.236 -0.424
C -3.360 0.689 0.564
H 0.989 -0.725 -0.741
H 3.690 2.396 -2.896
H 0.262 -4.259 -0.038
C -3.339 -1.887 2.063
H -3.206 -2.586 1.236
H 0.321 2.165 -1.353
H -4.400 -1.632 2.101
H -0.032 1.784 -4.982
N -0.777 -0.668 1.174
H 0.239 -0.112 -3.385
C 2.609 2.367 -2.744
H 2.141 -0.981 2.018
H -0.071 2.919 -3.647
C 0.370 1.977 -3.986
H 2.304 3.315 -2.297

Harmonic vibrations (cm^-1): 20, 28, 46, 57, 66, 85, 95, 119, 126, 131, 136, 139, 152, 155, 162, 167, 171, 187, 189, 204, 215, 229, 236, 239, 255, 261, 271, 298, 310, 319, 338, 360, 366, 387, 426, 469, 474, 505, 518, 585, 635, 652, 687, 688, 691, 695, 701, 703, 704, 724, 741, 763, 773, 785, 796, 812, 830, 837, 851, 854, 856, 866, 869, 875, 893, 900, 924, 942, 949, 966, 1001, 1028, 1054, 1060, 1074, 1078, 1128, 1148, 1164, 1182, 1192, 1219, 1230, 1251, 1261, 1279, 1285, 1288, 1292, 1294, 1294, 1297, 1305, 1309, 1331, 1352, 1356, 1371, 1379, 1393, 1398, 1416, 1452, 1453, 1457, 1459, 1461, 1463, 1464, 1467, 1471, 1474, 1476, 1483, 1490, 1491, 1494, 1499, 1502, 1508, 1679, 3002, 3015, 3018, 3025, 3026, 3027, 3028, 3029, 3031, 3032, 3034, 3039, 3060, 3073, 3074, 3079, 3085, 3098, 3098, 3102, 3104, 3105, 3107, 3110, 3113, 3124, 3135, 3136, 3148, 3149, 3495, 3765
Zero-point energy: 1201.4 kJ/mol
Entropy at 298.15 K (vibrations below 60 cm^-1 counted as 60): 730.6 J/(mol K)
Rotational constants (GHz): 0.396, 0.173, 0.166

**CO[C@](O)([SiH3])C[C@H]1CO1, C5H12O3Si**

21
CO[C@](O)([SiH3])C[C@H]1CO1
H -1.222 -2.328 1.795
H -2.036 -2.153 -0.912
H 1.260 0.133 -1.276
H 0.069 -3.402 0.060
H -0.356 0.597 1.766
H 1.345 0.432 1.307
O -1.266 -0.254 -0.555
H -1.087 -1.447 -2.242
O 0.978 -0.749 -0.997
O 1.193 2.072 -0.876
H -0.745 2.238 -0.053
H 1.182 -2.235 1.851
C 0.249 1.897 0.201
C -1.790 -1.227 -1.440
C 0.336 0.581 0.922
H -2.702 -0.809 -1.855
H 2.184 2.671 0.908
Si -0.000 -2.245 0.968
C 1.319 2.887 0.295
C -0.007 -0.592 0.001
H 1.096 3.933 0.133

Harmonic vibrations (cm^-1): 64, 104, 117, 136, 141, 202, 209, 237, 297, 355, 384, 390, 448, 530, 581, 646, 649, 733, 782, 865, 901, 916, 953, 959, 964, 987, 1029, 1094, 1111, 1144, 1162, 1175, 1184, 1184, 1227, 1278, 1291, 1331, 1418, 1449, 1472, 1475, 1503, 1518, 1532, 2249, 2258, 2273, 3009, 3050, 3096, 3104, 3117, 3149, 3178, 3214, 3714
Zero-point energy: 439.9 kJ/mol
Entropy at 298.15 K (vibrations below 60 cm^-1 counted as 60): 428.2 J/(mol K)
Rotational constants (GHz): 2.321, 0.894, 0.781

**CO[C@](O)([SiH3])C[C@@H]1CO1, C5H12O3Si**

21
CO[C@](O)([SiH3])C[C@@H]1CO1
H 0.831 -2.042 0.127
C 2.213 1.013 1.004
H -1.349 -2.778 -1.039
C 0.637 -1.070 0.583
C 1.973 -0.420 0.851
O 0.236 -0.042 -1.584
C -0.338 -0.319 -0.327
H -2.723 -1.504 0.472
H 2.682 -1.081 1.340
H 1.147 0.249 -1.420
H -2.621 1.180 -0.300
H -1.726 2.593 0.279
C -1.644 1.671 -0.289
H 0.151 -1.253 1.544
O 2.578 0.335 -0.216
O -0.677 0.873 0.370
H 1.382 1.694 0.908
Si -1.852 -1.429 -0.719
H -2.617 -0.902 -1.863
H 3.062 1.340 1.588
H -1.342 1.892 -1.311

Harmonic vibrations (cm^-1): 53, 109, 133, 149, 151, 207, 222, 246, 302, 345, 385, 396, 454, 574, 626, 646, 698, 741, 782, 841, 894, 910, 943, 959, 966, 1005, 1025, 1085, 1109, 1121, 1171, 1177, 1183, 1191, 1228, 1270, 1322, 1374, 1444, 1450, 1471, 1474, 1506, 1518, 1528, 2247, 2261, 2274, 3013, 3046, 3092, 3095, 3127, 3137, 3144, 3251, 3639
Zero-point energy: 440.9 kJ/mol
Entropy at 298.15 K (vibrations below 60 cm^-1 counted as 60): 423.4 J/(mol K)
Rotational constants (GHz): 2.258, 0.985, 0.845